Enthalpies of isomers of C12H14OS (computed, gas phase, 298.15 K, machine-learned potential, ±0.01 eV)

| isomer | enthalpy above the lowest of these (eV) |
| --- | --- |
| C=C(C)c1cccc(/C=C\[S@](C)=O)c1 | 0.138 |
| C=C(C)c1cccc(/C=C/[S@](C)=O)c1 | 0.000 |